**Conformers of CC(=O)C/C=C/C=C/C=C\CC(=O)O, calculated (isolated molecules, atoms numbered as in the SMILES, hydrogens last, ±0.4 kJ/mol)**

conformer,shape,energy above the lowest (kJ/mol)
1,C1-C2-C4-C5 -87°; C2-C4-C5-C6 114°; C5-C6-C7-C8 -180°; C7-C8-C9-C10 -179°; C9-C10-C11-C12 144°,0.0
2,C1-C2-C4-C5 -167°; C2-C4-C5-C6 133°; C5-C6-C7-C8 -179°; C7-C8-C9-C10 -179°; C9-C10-C11-C12 148°,0.3
3,C1-C2-C4-C5 -165°; C2-C4-C5-C6 134°; C5-C6-C7-C8 -179°; C7-C8-C9-C10 -178°; C9-C10-C11-C12 -84°,0.6
4,C1-C2-C4-C5 -49°; C2-C4-C5-C6 -109°; C5-C6-C7-C8 180°; C7-C8-C9-C10 -179°; C9-C10-C11-C12 -157°,2.0